Calculated conformers (gas phase, atoms numbered as in the SMILES, hydrogens last, from a machine-learned potential, ±0.4 kJ/mol)

C#C[C@@H]1SC[C@@]1(C)/N=N/[C@]12NC[C@@H](C(C)C)[C@H]1NCO2:

| conformer | shape | energy above the lowest (kJ/mol) |
| --- | --- | --- |
| 1 | C5-C6-N8-N9 126°; N8-N9-C10-N11 17°; C12-C13-C14-C15 177°; hydrogen bond N11-H···N8 2.10 Å | 0.0 |
| 2 | C5-C6-N8-N9 128°; N8-N9-C10-N11 178°; C12-C13-C14-C15 178° | 8.6 |
| 3 | C5-C6-N8-N9 133°; N8-N9-C10-N11 -154°; C12-C13-C14-C15 -174° | 11.2 |
| 4 | C5-C6-N8-N9 -24°; N8-N9-C10-N11 -140°; C12-C13-C14-C15 -60° | 13.1 |

C=C(C)C(=C)/C=C\B(O)O:

| conformer | shape | energy above the lowest (kJ/mol) |
| --- | --- | --- |
| 1 | C1-C2-C4-C5 174°; C2-C4-C6-C7 120°; C6-C7-B8-O9 0°; C7-B8-O9-H20 4°; C7-B8-O10-H21 179° | 0.0 |
| 2 | C1-C2-C4-C5 58°; C2-C4-C6-C7 22°; C6-C7-B8-O9 13°; C7-B8-O9-H20 -5°; C7-B8-O10-H21 -178° | 8.9 |
| 3 | C1-C2-C4-C5 174°; C2-C4-C6-C7 120°; C6-C7-B8-O9 2°; C7-B8-O9-H20 3°; C7-B8-O10-H21 0° | 10.3 |

O=C(/C=C/[SiH3])Cc1ccc(F)cc1:

| conformer | shape | energy above the lowest (kJ/mol) |
| --- | --- | --- |
| 1 | O1-C2-C3-C4 1°; O1-C2-C6-C7 112°; C2-C6-C7-C8 120° | 0.0 |
| 2 | O1-C2-C3-C4 -1°; O1-C2-C6-C7 -117°; C2-C6-C7-C8 63° | 0.0 |
| 3 | O1-C2-C3-C4 -179°; O1-C2-C6-C7 100°; C2-C6-C7-C8 128° | 0.1 |
| 4 | O1-C2-C3-C4 -180°; O1-C2-C6-C7 -1°; C2-C6-C7-C8 89° | 3.8 |
| 5 | O1-C2-C3-C4 2°; O1-C2-C6-C7 -3°; C2-C6-C7-C8 80° | 3.9 |

C=C[C@@H]1O[C@H]1c1ccc(C#N)cc1:

| conformer | shape | energy above the lowest (kJ/mol) |
| --- | --- | --- |
| 1 | C1-C2-C3-O4 -143°; O4-C5-C6-C7 -166° | 0.0 |
| 2 | C1-C2-C3-O4 0°; O4-C5-C6-C7 17° | 1.4 |

C[C@@]1(O[C@@H]2CCNC2)CNCN1:

| conformer | shape | energy above the lowest (kJ/mol) |
| --- | --- | --- |
| 1 | C1-C2-O3-C4 -64°; C2-O3-C4-C5 -147° | 0.0 |
| 2 | C1-C2-O3-C4 -61°; C2-O3-C4-C5 -150° | 3.4 |
| 3 | C1-C2-O3-C4 52°; C2-O3-C4-C5 -96° | 6.4 |
| 4 | C1-C2-O3-C4 -61°; C2-O3-C4-C5 -146° | 6.8 |
| 5 | C1-C2-O3-C4 59°; C2-O3-C4-C5 -100° | 8.4 |

C[C@@]1(O[C@H]2CCNC2)CNCN1:

| conformer | shape | energy above the lowest (kJ/mol) |
| --- | --- | --- |
| 1 | C1-C2-O3-C4 -78°; C2-O3-C4-C5 155° | 0.0 |
| 2 | C1-C2-O3-C4 -64°; C2-O3-C4-C5 100° | 0.3 |
| 3 | C1-C2-O3-C4 -62°; C2-O3-C4-C5 105° | 5.2 |
| 4 | C1-C2-O3-C4 -177°; C2-O3-C4-C5 152° | 9.8 |
| 5 | C1-C2-O3-C4 -56°; C2-O3-C4-C5 101° | 10.1 |